Computed conformers of CC(=O)[C@H](C#N)CCC#N (isolated molecules, atoms numbered as in the SMILES, hydrogens last, machine-learned potential, ±0.4 kJ/mol):

conformer: shape | ΔE (kJ/mol)
- 1: C1-C2-C4-C5 -60°; C2-C4-C7-C8 -68°; C4-C7-C8-C9 -55° | 0.0
- 2: C1-C2-C4-C5 -46°; C2-C4-C7-C8 -176°; C4-C7-C8-C9 60° | 0.0
- 3: C1-C2-C4-C5 -42°; C2-C4-C7-C8 68°; C4-C7-C8-C9 178° | 3.3
- 4: C1-C2-C4-C5 -12°; C2-C4-C7-C8 82°; C4-C7-C8-C9 -54° | 3.6